Bonds broken and formed (calculated, isolated molecules, 298.15 K, bond dissociation enthalpies in kcal/mol, ±0.5 kcal/mol):

C=C(C)BCCC#N + Cl -> C=C(C)BCCCl + C#N
Broken: C-C in C=C(C)BCCC#N 120.7, Cl-H in Cl 103.0
Formed: C-Cl in C=C(C)BCCCl 84.8, C-H in C#N 126.3
ΔH = 223.7 - 211.1 = 12.6 kcal/mol

N#Cc1ccc(S)cc1 + N -> NS + N#Cc1ccccc1
Broken: S-C in N#Cc1ccc(S)cc1 88.1, N-H in N 107.2
Formed: S-N in NS 66.6, C-H in N#Cc1ccccc1 113.2
ΔH = 195.3 - 179.8 = 15.5 kcal/mol